Bond strengths, calculated (isolated molecules, 298.15 K, some bonds left out, from a machine-learned potential, ±2 kJ/mol)

CC(=O)Oc1cc(F)c(C(=O)O)o1

| bond | radicals formed | bond dissociation enthalpy (kJ/mol) |
| --- | --- | --- |
| C-F | CC(=O)Oc1c[c]c(C(=O)O)o1 + fluorine atom, [F] | 533 |
| C-H | CC(=O)Oc1[c]c(F)c(C(=O)O)o1 + hydrogen atom, [H] | 513 |
| C-C | CC(=O)Oc1cc(F)[c]o1 + O=[C]O | 484 |
| O-H | CC(=O)Oc1cc(F)c(C([O])=O)o1 + hydrogen atom, [H] | 464 |
| C-O | CC(=O)Oc1cc(F)c([C]=O)o1 + hydroxyl radical, [OH] | 450 |
| C-O | CC([O])=O + O=C(O)c1o[c]cc1F | 448 |
| C-H | [CH2]C(=O)Oc1cc(F)c(C(=O)O)o1 + hydrogen atom, [H] | 411 |
| C-C | methyl radical, [CH3] + O=[C]Oc1cc(F)c(C(=O)O)o1 | 406 |
| C-O | acetyl radical, C[C]=O + [O]c1cc(F)c(C(=O)O)o1 | 241 |

CC(=O)Oc1cc(F)oc1C

| bond | radicals formed | bond dissociation enthalpy (kJ/mol) |
| --- | --- | --- |
| C-F | CC(=O)Oc1c[c]oc1C + fluorine atom, [F] | 545 |
| C-H | CC(=O)Oc1[c]c(F)oc1C + hydrogen atom, [H] | 511 |
| C-C | CC(=O)Oc1[c]oc(F)c1 + methyl radical, [CH3] | 477 |
| C-O | CC([O])=O + Cc1[c]cc(F)o1 | 432 |
| C-H | [CH2]C(=O)Oc1cc(F)oc1C + hydrogen atom, [H] | 411 |
| C-C | methyl radical, [CH3] + Cc1oc(F)cc1O[C]=O | 394 |
| C-H | [CH2]c1oc(F)cc1OC(C)=O + hydrogen atom, [H] | 358 |
| C-O | acetyl radical, C[C]=O + Cc1oc(F)cc1[O] | 278 |

CC(=O)Oc1cc(N)c(O)o1

| bond | radicals formed | bond dissociation enthalpy (kJ/mol) |
| --- | --- | --- |
| C-H | CC(=O)Oc1[c]c(N)c(O)o1 + hydrogen atom, [H] | 501 |
| C-O | CC(=O)Oc1cc(N)[c]o1 + hydroxyl radical, [OH] | 466 |
| C-N | CC(=O)Oc1c[c]c(O)o1 + amino radical, [NH2] | 452 |
| C-O | CC([O])=O + Nc1c[c]oc1O | 438 |
| C-H | [CH2]C(=O)Oc1cc(N)c(O)o1 + hydrogen atom, [H] | 405 |
| C-C | methyl radical, [CH3] + Nc1cc(O[C]=O)oc1O | 402 |
| N-H | CC(=O)Oc1cc([NH])c(O)o1 + hydrogen atom, [H] | 332 |
| O-H | CC(=O)Oc1cc(N)c([O])o1 + hydrogen atom, [H] | 230 |
| C-O | acetyl radical, C[C]=O + Nc1cc([O])oc1O | 192 |

CC(=O)Oc1cc(S)oc1Cl

| bond | radicals formed | bond dissociation enthalpy (kJ/mol) |
| --- | --- | --- |
| C-H | CC(=O)Oc1[c]c(S)oc1Cl + hydrogen atom, [H] | 506 |
| C-O | CC([O])=O + Sc1c[c]c(Cl)o1 | 434 |
| C-Cl | CC(=O)Oc1[c]oc(S)c1 + chlorine atom, [Cl] | 418 |
| C-H | [CH2]C(=O)Oc1cc(S)oc1Cl + hydrogen atom, [H] | 411 |
| C-C | methyl radical, [CH3] + O=[C]Oc1cc(S)oc1Cl | 399 |
| C-S | CC(=O)Oc1c[c]oc1Cl + sulfanyl radical, [SH] | 398 |
| S-H | CC(=O)Oc1cc([S])oc1Cl + hydrogen atom, [H] | 300 |

CC(=O)Oc1cc([N+](=O)[O-])c(S)o1

| bond | radicals formed | bond dissociation enthalpy (kJ/mol) |
| --- | --- | --- |
| C-H | CC(=O)Oc1[c]c([N+](=O)[O-])c(S)o1 + hydrogen atom, [H] | 516 |
| C-O | CC([O])=O + O=[N+]([O-])c1c[c]oc1S | 448 |
| C-S | CC(=O)Oc1cc([N+](=O)[O-])[c]o1 + sulfanyl radical, [SH] | 414 |
| C-H | [CH2]C(=O)Oc1cc([N+](=O)[O-])c(S)o1 + hydrogen atom, [H] | 411 |
| C-C | methyl radical, [CH3] + O=[C]Oc1cc([N+](=O)[O-])c(S)o1 | 406 |
| C-N | CC(=O)Oc1c[c]c(S)o1 + O=[N+][O-] | 327 |
| S-H | CC(=O)Oc1cc([N+](=O)[O-])c([S])o1 + hydrogen atom, [H] | 322 |
| C-O | acetyl radical, C[C]=O + [O]c1cc([N+](=O)[O-])c(S)o1 | 230 |

CC(=O)Oc1cc([N+](=O)[O-])oc1CN

| bond | radicals formed | bond dissociation enthalpy (kJ/mol) |
| --- | --- | --- |
| C-H | CC(=O)Oc1[c]c([N+](=O)[O-])oc1CN + hydrogen atom, [H] | 514 |
| C-C | CC(=O)Oc1[c]oc([N+](=O)[O-])c1 + [CH2]N | 450 |
| C-O | CC([O])=O + NCc1[c]cc([N+](=O)[O-])o1 | 439 |
| N-H | CC(=O)Oc1cc([N+](=O)[O-])oc1C[NH] + hydrogen atom, [H] | 426 |
| C-H | [CH2]C(=O)Oc1cc([N+](=O)[O-])oc1CN + hydrogen atom, [H] | 412 |
| C-C | methyl radical, [CH3] + NCc1oc([N+](=O)[O-])cc1O[C]=O | 406 |
| C-H | CC(=O)Oc1cc([N+](=O)[O-])oc1[CH]N + hydrogen atom, [H] | 317 |
| C-N | CC(=O)Oc1c[c]oc1CN + O=[N+][O-] | 316 |
| C-O | acetyl radical, C[C]=O + NCc1oc([N+](=O)[O-])cc1[O] | 309 |
| C-N | [CH2]c1oc([N+](=O)[O-])cc1OC(C)=O + amino radical, [NH2] | 290 |